Calculated isomers (gas phase, 298.15 K)

C13H17N5O2S3 (±1.4 kJ/mol):

| isomer | relative enthalpy (kJ/mol) |
| --- | --- |
| O=S(=O)(Nc1cnnnc1)[C@H]1CCC[C@H](CSc2cnsc2)C1 | 14.7 |
| O=S(=O)(Nc1cnnnc1)[C@H]1CCC[C@@H](CSc2cnsc2)C1 | 0.0 |

C12H11F3N4O2 (±1.3 kJ/mol):

| isomer | relative enthalpy (kJ/mol) |
| --- | --- |
| CCc1ccc(/C(N)=C/c2ncnnc2OC(F)(F)F)o1 | 0.0 |
| CCc1ccc(/C(N)=C\c2ncnnc2OC(F)(F)F)o1 | 38.3 |

C10H17NO (±0.9 kJ/mol):

| isomer | relative enthalpy (kJ/mol) |
| --- | --- |
| C=CC[C@H](C=C)N/C=C/CCO | 5.6 |
| C=CC[C@H](C=C)N/C=C\CCO | 0.0 |

C8H8F4N4O5S (±1.3 kJ/mol):

| isomer | relative enthalpy (kJ/mol) |
| --- | --- |
| CC[C@]1(OC(F)(F)F)Oc2c(F)nnnc2[C@H](S(N)(=O)=O)O1 | 0.0 |
| CC[C@]1(OC(F)(F)F)Oc2c(F)nnnc2[C@@H](S(N)(=O)=O)O1 | 8.8 |

C7H12O2 (±1.7 kJ/mol):

| isomer | relative enthalpy (kJ/mol) |
| --- | --- |
| C=CCO/C=C\CCO | 0.0 |
| C=C[C@H](C)O/C=C/OC | 32.7 |
| C=CCO/C=C/COC | 40.5 |

C6H10FNO2 (±1.9 kJ/mol):

| isomer | relative enthalpy (kJ/mol) |
| --- | --- |
| CN(C)[C@H]1C[C@H](F)OC1=O | 0.0 |
| O=C1C[C@H](CO)CCN1F | 163.3 |

C8H7ClFNO (±0.9 kJ/mol):

| isomer | relative enthalpy (kJ/mol) |
| --- | --- |
| O/N=C(\Cl)Cc1ccc(F)cc1 | 0.0 |
| O/N=C(/Cl)Cc1ccc(F)cc1 | 9.3 |

C6H9ClO2S (±0.8 kJ/mol):

| isomer | relative enthalpy (kJ/mol) |
| --- | --- |
| C=C(Cl)CO/C=C/[S@](C)=O | 0.0 |
| C=C(Cl)CO/C=C\[S@](C)=O | 9.9 |